Calculated bond strengths of CSC1CCCC2CSCNC21N(CCCO)c1ccc(S)cc1 (gas phase, 298.15 K, ±3 kJ/mol)

bond,radicals formed,bond dissociation enthalpy (kJ/mol)
C-N,CSC1CCCC2CSCN[C]21 + OCCC[N]c1ccc(S)cc1,214
C-N,CSC1CCCC2CSCNC21[N]c1ccc(S)cc1 + [CH2]CCO,251
C-S,C[S] + OCCCN(c1ccc(S)cc1)C12[CH]CCCC1CSCN2,286
C-S,[CH3] (methyl radical) + OCCCN(c1ccc(S)cc1)C12NCSCC1CCCC2[S],287
S-H,CSC1CCCC2CSCNC21N(CCCO)c1ccc([S])cc1 + [H] (hydrogen atom),312
C-C,[CH2]N(c1ccc(S)cc1)C12NCSCC1CCCC2SC + [CH2]CO,347
C-S,CSC1CCCC2CSCNC21N(CCCO)c1cc[c]cc1 + [SH] (sulfanyl radical),363
C-N,CSC1CCCC2CSCNC21[N]CCCO + Sc1cc[c]cc1,368
C-H,CSC1CCCC2CS[CH]NC21N(CCCO)c1ccc(S)cc1 + [H] (hydrogen atom),368
C-C,[CH2]CN(c1ccc(S)cc1)C12NCSCC1CCCC2SC + [CH2]O,374
C-H,CSC1CCCC2[CH]SCNC21N(CCCO)c1ccc(S)cc1 + [H] (hydrogen atom),375
C-H,CS[C]1CCCC2CSCNC12N(CCCO)c1ccc(S)cc1 + [H] (hydrogen atom),377
C-H,CSC1CCC[C]2CSCNC21N(CCCO)c1ccc(S)cc1 + [H] (hydrogen atom),379
C-H,[CH2]SC1CCCC2CSCNC21N(CCCO)c1ccc(S)cc1 + [H] (hydrogen atom),380
C-H,CSC1CCCC2CSCNC21N([CH]CCO)c1ccc(S)cc1 + [H] (hydrogen atom),398
N-H,CSC1CCCC2CSC[N]C21N(CCCO)c1ccc(S)cc1 + [H] (hydrogen atom),400
C-H,CSC1CCCC2CSCNC21N(C[CH]CO)c1ccc(S)cc1 + [H] (hydrogen atom),400
C-O,[CH2]CCN(c1ccc(S)cc1)C12NCSCC1CCCC2SC + [OH] (hydroxyl radical),404
C-H,CSC1CCCC2CSCNC21N(CC[CH]O)c1ccc(S)cc1 + [H] (hydrogen atom),410
C-H,CSC1CC[CH]C2CSCNC21N(CCCO)c1ccc(S)cc1 + [H] (hydrogen atom),412
C-H,CSC1C[CH]CC2CSCNC21N(CCCO)c1ccc(S)cc1 + [H] (hydrogen atom),416
C-H,CSC1[CH]CCC2CSCNC21N(CCCO)c1ccc(S)cc1 + [H] (hydrogen atom),418
O-H,CSC1CCCC2CSCNC21N(CCC[O])c1ccc(S)cc1 + [H] (hydrogen atom),436
C-H,CSC1CCCC2CSCNC21N(CCCO)c1[c]cc(S)cc1 + [H] (hydrogen atom),480
C-H,CSC1CCCC2CSCNC21N(CCCO)c1c[c]c(S)cc1 + [H] (hydrogen atom),484